One bond to hydrogen stretched or pressed: calculated positions (Å) and forces (meV/Å, ±9); atoms in the order of the SMILES, hydrogens last

molecule	bond	relaxed length (Å)	length (Å)	force on H, away from its neighbour (meV/Å)	energy above the relaxed shape (meV)
C=C(C)C1=C[C@@H]([Si](C)(C)C)C1	C9–H22	1.092	1.419	-4453	988
C#CCCC(=O)/C=C\O	C4–H13	1.092	1.311	-3881	522
C=CCSC(=O)CBr	C3–H13	1.088	1.001	3782	153
C=CCO/C=C/c1ccncc1	C1–H13	1.079	0.992	4004	161
CP(C)C/C(CO)=N\O	C1–H12	1.092	0.960	6316	363
C=C/C=C(\CC)C(=O)CN	C9–H21	1.092	1.418	-4365	970
C=C(/C=C/C#N)CO	C3–H11	1.084	1.409	-4707	1034
COC(=N)Cc1ccco1	C8–H18	1.075	0.990	4004	157

**C=C(C)C1=C[C@@H]([Si](C)(C)C)C1**

atom x y z Fx Fy Fz
C1 1.367 -2.765 2.160 15 -28 -18
C2 1.616 -2.238 0.953 5 -12 -4
C3 2.330 -2.994 -0.129 13 17 11
C4 1.194 -0.886 0.642 -25 25 16
C5 1.297 -0.091 -0.444 8 -15 -35
C6 0.519 1.057 0.166 -3 13 1
Si7 -1.127 1.475 -0.632 140 -256 -89
C8 -2.113 -0.092 -0.881 2 -24 -5
C9 -0.818 2.289 -2.287 1791 -2284 -2168
C10 -2.060 2.646 0.487 -32 57 -70
C11 0.444 0.152 1.451 15 3 22
H12 1.675 -3.771 2.409 -1 3 -2
H13 0.850 -2.196 2.919 -11 17 18
H14 2.632 -3.980 0.216 -6 -6 -2
H15 3.220 -2.451 -0.452 -4 -5 0
H16 1.689 -3.111 -1.003 -4 2 -3
H17 1.748 -0.226 -1.419 -8 10 13
H18 1.104 1.970 0.316 5 2 1
H19 -3.082 0.131 -1.331 -11 4 -2
H20 -1.589 -0.784 -1.542 -3 29 15
H21 -2.297 -0.609 0.062 -1 6 3
H22 -0.112 1.420 -3.159 -2217 2747 2715
H23 -0.229 3.200 -2.176 181 -126 -197
H24 -1.757 2.556 -2.774 128 -169 -225
H25 -3.019 2.931 0.049 9 -5 15
H26 -2.261 2.186 1.455 12 -20 -4
H27 -1.492 3.560 0.664 8 17 7
H28 -0.558 -0.135 1.774 -4 -1 0
H29 0.991 0.552 2.305 -5 -5 -12

**C#CCCC(=O)/C=C\O**

atom x y z Fx Fy Fz
C1 3.876 1.373 0.004 -64 -50 -21
C2 2.904 0.720 -0.286 76 62 11
C3 1.701 -0.044 -0.605 46 -22 242
C4 0.511 0.432 0.219 680 -318 3174
C5 -0.750 -0.339 -0.075 7 -67 228
O6 -0.750 -1.247 -0.915 49 43 4
C7 -1.947 0.018 0.656 -50 11 -18
C8 -3.108 -0.647 0.436 28 8 -33
O9 -3.253 -1.637 -0.429 21 -3 4
H10 4.739 1.939 0.252 -2 -5 -6
H11 1.875 -1.103 -0.421 -4 2 -12
H12 1.473 0.050 -1.666 -45 22 -19
H13 0.766 0.329 1.501 -782 321 -3788
H14 0.315 1.491 0.037 51 -7 217
H15 -1.924 0.813 1.383 13 -2 6
H16 -4.018 -0.405 0.967 0 2 8
H17 -2.365 -1.762 -0.844 -22 5 4

**C=CCSC(=O)CBr**

atom x y z Fx Fy Fz
C1 -1.494 -2.415 -1.020 8 33 8
C2 -1.178 -1.205 -0.563 21 -75 -38
C3 -0.635 -0.961 0.806 1980 -2406 -1824
S4 1.046 -0.279 0.753 66 -6 -3
C5 0.641 1.413 0.461 -21 -19 -2
O6 -0.485 1.843 0.409 -7 -13 3
C7 1.858 2.288 0.276 32 -4 -3
Br8 2.198 2.482 -1.623 1 -1 -4
H9 -1.369 -3.298 -0.407 6 -5 3
H10 -1.886 -2.552 -2.016 -16 -5 -18
H11 -1.307 -0.328 -1.186 -6 2 1
H12 -0.564 -1.884 1.377 32 -26 -41
H13 -1.188 -0.296 1.310 -2080 2515 1912
H14 1.659 3.280 0.667 -7 6 4
H15 2.752 1.856 0.712 -10 4 1

**C=CCO/C=C/c1ccncc1**

atom x y z Fx Fy Fz
C1 4.523 -0.520 -1.120 -3708 -166 1119
C2 3.752 0.559 -1.218 -73 -24 20
C3 2.315 0.627 -0.825 13 25 -5
O4 1.893 -0.627 -0.325 -9 -5 -7
C5 0.601 -0.720 0.045 0 7 -9
C6 -0.326 0.248 0.022 19 9 -9
C7 -1.710 0.046 0.453 -13 43 13
C8 -2.507 1.153 0.747 7 -6 -9
C9 -3.817 0.968 1.168 13 -1 1
N10 -4.390 -0.227 1.316 -1 -25 -6
C11 -3.628 -1.287 1.023 -22 13 7
C12 -2.313 -1.207 0.591 17 -45 -8
H13 5.473 -0.490 -1.403 3835 131 -1143
H14 4.136 -1.451 -0.732 -55 50 2
H15 4.156 1.485 -1.609 3 -11 3
H16 2.170 1.395 -0.058 -2 8 14
H17 1.699 0.905 -1.687 -5 -6 -6
H18 0.383 -1.719 0.395 -6 -11 8
H19 -0.067 1.249 -0.292 -1 -5 2
H20 -2.107 2.154 0.655 -2 -4 1
H21 -4.437 1.824 1.400 -7 11 2
H22 -4.102 -2.254 1.132 6 -2 1
H23 -1.781 -2.117 0.349 -10 14 7

**CP(C)C/C(CO)=N\O**

atom x y z Fx Fy Fz
C1 1.990 -1.144 1.739 -4159 -2068 3857
P2 0.356 -0.373 1.416 -110 -24 67
C3 0.858 1.388 1.351 29 -14 -8
C4 0.267 -0.740 -0.406 30 18 -8
C5 -0.935 -0.117 -1.030 -5 27 -10
C6 -2.265 -0.795 -0.855 2 -33 7
O7 -3.342 -0.085 -1.409 24 31 -18
N8 -0.955 0.965 -1.708 -2 -24 21
O9 0.313 1.549 -1.840 10 -10 10
H10 2.296 -0.917 2.760 -85 -43 43
H11 1.913 -2.226 1.645 -77 -24 76
H12 2.662 -0.821 1.134 4379 2153 -4011
H13 1.728 1.541 0.714 2 18 -3
H14 0.033 1.988 0.969 -3 5 -5
H15 1.084 1.725 2.363 -1 1 4
H16 1.176 -0.406 -0.905 -14 -9 -12
H17 0.188 -1.825 -0.495 -1 -15 -5
H18 -2.434 -0.944 0.215 4 -2 -10
H19 -2.195 -1.789 -1.313 -1 15 8
H20 -2.962 0.670 -1.873 -22 -18 12
H21 0.127 2.311 -2.392 -3 15 -14

**C=C/C=C(\CC)C(=O)CN**

atom x y z Fx Fy Fz
C1 1.031 1.477 3.057 4 13 38
C2 0.148 1.194 2.091 -37 -6 -45
C3 0.544 0.575 0.840 12 28 -17
C4 -0.278 0.268 -0.188 61 35 22
C5 -1.758 0.520 -0.189 3 -14 21
C6 -2.541 -0.703 0.287 1 26 0
C7 0.267 -0.412 -1.394 46 -230 332
O8 -0.475 -0.727 -2.307 63 -1 -52
C9 1.759 -0.724 -1.490 911 -2167 2459
N10 2.167 -1.370 -2.720 2 -116 410
H11 2.082 1.255 2.933 23 -7 0
H12 0.725 1.934 3.986 -5 -1 -6
H13 -0.898 1.422 2.243 0 3 4
H14 1.600 0.344 0.758 -41 -9 4
H15 -2.061 0.764 -1.205 -11 5 -17
H16 -1.990 1.380 0.438 -2 0 -3
H17 -2.331 -1.559 -0.351 2 -12 -1
H18 -3.612 -0.511 0.257 -13 -4 -4
H19 -2.269 -0.962 1.310 6 -7 3
H20 2.319 0.204 -1.371 102 -166 222
H21 2.119 -1.548 -0.393 -1116 2543 -3368
H22 1.635 -2.222 -2.838 -16 -12 -1
H23 1.898 -0.789 -3.503 3 98 0

**C=C(/C=C/C#N)CO**

atom x y z Fx Fy Fz
C1 0.865 -1.605 1.082 -12 -60 54
C2 0.153 -0.685 0.415 391 -100 -22
C3 0.801 0.144 -0.596 3840 -750 -733
C4 0.186 1.119 -1.287 454 -47 -136
C5 0.879 1.872 -2.282 -34 10 14
N6 1.428 2.494 -3.091 1 -7 1
C7 -1.316 -0.510 0.685 -45 80 -76
O8 -1.646 0.791 1.150 -14 -18 -20
H9 1.918 -1.753 0.887 -18 22 -19
H10 0.402 -2.235 1.829 -4 16 -3
H11 2.161 -0.120 -0.852 -4543 899 842
H12 -0.844 1.385 -1.102 -41 -36 64
H13 -1.646 -1.275 1.390 20 -8 9
H14 -1.883 -0.639 -0.237 -7 -5 6
H15 -1.142 0.958 1.948 12 4 21

**COC(=N)Cc1ccco1**

atom x y z Fx Fy Fz
C1 -1.272 -2.950 -1.575 -10 6 -30
O2 -0.154 -2.344 -0.928 14 -13 0
C3 -0.366 -1.100 -0.468 -4 38 10
N4 -1.482 -0.518 -0.608 1 -18 -7
C5 0.887 -0.592 0.212 -8 -7 -16
C6 0.817 0.834 0.606 -5 -24 16
C7 0.589 1.464 1.786 8 20 -72
C8 0.607 2.869 1.505 511 -2926 -2511
C9 0.842 2.980 0.176 -6 -80 27
O10 0.972 1.750 -0.391 13 -1 -37
H11 -0.936 -3.936 -1.875 5 -7 -2
H12 -2.115 -3.019 -0.892 -9 1 13
H13 -1.573 -2.363 -2.441 6 -6 12
H14 -1.444 0.408 -0.195 0 11 6
H15 1.057 -1.203 1.098 7 -9 16
H16 1.730 -0.765 -0.457 -2 4 -10
H17 0.429 0.986 2.736 -1 -1 6
H18 0.477 3.615 2.142 -524 3012 2585
H19 0.944 3.817 -0.489 4 1 -7